## Bond lengths and angles (computed, gas phase, atoms numbered as in the SMILES, hydrogens last)

### C=C(CO/C=C\CN)c1ccc(N)cc1

bond     length (Å)
C1=C2    1.339
C2-C3    1.507
C3-O4    1.422
O4-C5    1.367
C5=C6    1.332
C6-C7    1.500
C7-N8    1.467
C2-C9    1.476
C9:C10   1.398
C10:C11  1.386
C11:C12  1.396
C12-N13  1.393
C12:C14  1.397
C14:C15  1.387
C15:C9   1.398

angle        value (degrees)
C1-C2-C3     119.4
C1-C2-C9     123.0
C3-C2-C9     117.6
C2-C3-O4     112.8
C3-O4-C5     113.2
O4-C5-C6     122.0
C5-C6-C7     124.7
C6-C7-N8     114.2
C2-C9-C10    121.5
C2-C9-C15    121.1
C10-C9-C15   117.4
C9-C10-C11   121.4
C10-C11-C12  120.6
C11-C12-N13  120.7

### COc1ccc2cccc(C)c2c1

bond     length (Å)
C1-O2    1.414
O2-C3    1.359
C3:C4    1.416
C4:C5    1.365
C5:C6    1.419
C6:C7    1.414
C7:C8    1.370
C8:C9    1.410
C9:C10   1.376
C10-C11  1.501
C10:C12  1.426
C12:C13  1.422
C13:C3   1.373
C12:C6   1.418

angle       value (degrees)
C1-O2-C3    116.8
O2-C3-C4    114.4
O2-C3-C13   124.9
C4-C3-C13   120.6
C3-C4-C5    119.9
C4-C5-C6    121.2
C5-C6-C7    121.4
C5-C6-C12   118.8
C7-C6-C12   119.8
C6-C7-C8    120.3
C7-C8-C9    119.9
C8-C9-C10   121.7
C9-C10-C11  120.6
C9-C10-C12  119.0

### C[S@@](=O)CC(O)(O)c1ccc(F)cc1

bond     length (Å)
C1-S2    1.793
S2=O3    1.495
S2-C4    1.810
C4-C5    1.534
C5-O6    1.390
C5-O7    1.415
C5-C8    1.517
C8:C9    1.394
C9:C10   1.389
C10:C11  1.384
C11-F12  1.343
C11:C13  1.382
C13:C14  1.391
C14:C8   1.392

angle      value (degrees)
C1-S2-O3   106.0
C1-S2-C4   96.0
O3-S2-C4   105.6
S2-C4-C5   110.0
C4-C5-O6   111.5
C4-C5-O7   104.7
C4-C5-C8   109.9
O6-C5-O7   111.4
O6-C5-C8   108.1
O7-C5-C8   111.3
C5-C8-C9   119.6
C5-C8-C14  120.9
C9-C8-C14  119.5
C8-C9-C10  120.7

### Nc1ccc2c(CO)c[nH]c2c1

bond     length (Å)
N1-C2    1.403
C2:C3    1.412
C3:C4    1.380
C4:C5    1.400
C5:C6    1.439
C6-C7    1.488
C7-O8    1.426
C6:C9    1.367
C9:N10   1.380
N10:C11  1.374
C11:C12  1.395
C12:C2   1.387
C11:C5   1.407

angle       value (degrees)
N1-C2-C3    119.0
N1-C2-C12   120.5
C3-C2-C12   120.4
C2-C3-C4    121.5
C3-C4-C5    119.1
C4-C5-C6    134.1
C4-C5-C11   118.6
C6-C5-C11   107.3
C5-C6-C7    126.9
C5-C6-C9    106.5
C7-C6-C9    126.6
C6-C7-O8    112.7
C6-C9-N10   109.7
C9-N10-C11  109.2